Computed tautomers (isolated molecules, 298.15 K, machine-learned potential, ±0.3 kcal/mol)

tautomer A	tautomer B	ΔH (A to B) (kcal/mol)	ΔG (A to B) (kcal/mol)
carboxycyclopropane, O=C(O)C1CC1	OC(O)=C1CC1	39.3	38.3